Calculated reaction enthalpies from bond strengths (gas phase, 298.15 K, bond dissociation enthalpies in kJ/mol, ±2 kJ/mol):

C=CN1CC1 + OO → C=C(O)N1CC1 + O
Broken: C-H in C=CN1CC1 436, O-O in OO 210
Formed: C-O in C=C(O)N1CC1 446, H-O in O 496
ΔH = 646 - 942 = -296 kJ/mol

CCc1cc2cccc(CO)c2[nH]1 + OO → OCc1cccc2cc(O)[nH]c12 + CCO
Broken: C-C in CCc1cc2cccc(CO)c2[nH]1 461, O-O in OO 210
Formed: C-O in OCc1cccc2cc(O)[nH]c12 490, C-O in CCO 393
ΔH = 671 - 883 = -212 kJ/mol

O=C(CCl)c1cccc(F)c1 + Br → O=C(c1cccc(F)c1)C(Cl)Br + [H][H]
Broken: C-H in O=C(CCl)c1cccc(F)c1 377, Br-H in Br 365
Formed: C-Br in O=C(c1cccc(F)c1)C(Cl)Br 233, H-H in [H][H] 435
ΔH = 742 - 668 = 74 kJ/mol